Reaction enthalpies from bond strengths, computed (gas phase, 298.15 K, bond dissociation enthalpies in kJ/mol, from a machine-learned potential, ±2 kJ/mol):

C#CCCP(C)(C)=O + hydrogen sulfide (S) → C#CCS + trimethylphosphine oxide (CP(C)(C)=O): ΔH 19.8 kJ/mol
  broken: C-C in C#CCCP(C)(C)=O 327.4, S-H in hydrogen sulfide (S) 380.5
  formed: C-S in C#CCS 257.2, C-H in trimethylphosphine oxide (CP(C)(C)=O) 430.9